## Bond dissociation enthalpies, calculated (gas phase, 298.15 K, some bonds left out, from a machine-learned potential, ±0.5 kcal/mol)

### CN(CCl)C(=O)CS(C)=O

bond: radicals formed; bond dissociation enthalpy (kcal/mol)
C-H: [CH2]S(=O)CC(=O)N(C)CCl + [H]; 102.1
C-H: CN(CCl)C(=O)[CH]S(C)=O + [H]; 98.2
C-H: CN([CH]Cl)C(=O)CS(C)=O + [H]; 96.5
C-N: C[N]CCl + CS(=O)C[C]=O; 95.7
C-H: [CH2]N(CCl)C(=O)CS(C)=O + [H]; 95.1
C-N: [CH3] + CS(=O)CC(=O)[N]CCl; 93.9
C-N: C[N]C(=O)CS(C)=O + [CH2]Cl; 90.9
C-C: CN([C]=O)CCl + [CH2]S(C)=O; 88.1
C-Cl: [CH2]N(C)C(=O)CS(C)=O + [Cl]; 79.5
C-S: CN(CCl)C(=O)C[S]=O + [CH3]; 56.7
C-S: [CH2]C(=O)N(C)CCl + C[S]=O; 52.3

### C=Cc1cc2ccc(O)cc2o1

C-C: [CH]=C + Oc1ccc2c[c]oc2c1; 126.8
C-H: C=Cc1[c]c2ccc(O)cc2o1 + [H]; 120.2
C-H: C=Cc1cc2ccc(O)[c]c2o1 + [H]; 115.9
C-H: C=Cc1cc2c[c]c(O)cc2o1 + [H]; 113.8
C-H: C=Cc1cc2[c]cc(O)cc2o1 + [H]; 113.5
C-H: [CH]=Cc1cc2ccc(O)cc2o1 + [H]; 112.9
C-O: C=Cc1cc2cc[c]cc2o1 + [OH]; 111.0
C-H: C=[C]c1cc2ccc(O)cc2o1 + [H]; 103.7
O-H: C=Cc1cc2ccc([O])cc2o1 + [H]; 82.4

### CN(C)C1C(=O)OCC1S

C-H: CN(C)C1C(=O)O[CH]C1S + [H]; 97.6
C-H: [CH2]N(C)C1C(=O)OCC1S + [H]; 93.8
C-H: CN(C)C1[C](S)COC1=O + [H]; 90.6
S-H: CN(C)C1C(=O)OCC1[S] + [H]; 87.2
C-H: CN(C)[C]1C(=O)OCC1S + [H]; 78.9
C-N: [CH3] + C[N]C1C(=O)OCC1S; 76.9
C-N: C[N]C + O=C1[CH]C(S)CO1; 73.6
C-S: CN(C)C1[CH]COC1=O + [SH]; 73.3

### C#Cc1nc2ccc(C=C)cc2[nH]1

C-C: [C]#C + C=Cc1ccc2n[c][nH]c2c1; 142.0
C-H: [C]#Cc1nc2ccc(C=C)cc2[nH]1 + [H]; 128.4
C-C: C#Cc1nc2cc[c]cc2[nH]1 + [CH]=C; 116.4
C-H: C#Cc1nc2[c]cc(C=C)cc2[nH]1 + [H]; 114.6
C-H: C#Cc1nc2ccc(C=C)[c]c2[nH]1 + [H]; 113.5
C-H: C#Cc1nc2c[c]c(C=C)cc2[nH]1 + [H]; 112.5
C-H: [CH]=Cc1ccc2nc(C#C)[nH]c2c1 + [H]; 111.0
C-H: C#Cc1nc2ccc([C]=C)cc2[nH]1 + [H]; 102.7
N-H: C#CC1=Nc2ccc(C=C)cc2[N]1 + [H]; 96.3

### C=C(C)C(CB(O)O)OC(C)=O

B-O: C=C(C)C(C[B]O)OC(C)=O + [OH]; 154.3
O-H: C=C(C)C(CB([O])O)OC(C)=O + [H]; 119.1
C-H: [CH]=C(C)C(CB(O)O)OC(C)=O + [H]; 113.8
C-B: [CH2]C(OC(C)=O)C(=C)C + O[B]O; 107.6
C-C: C=[C]C(CB(O)O)OC(C)=O + [CH3]; 102.5
C-O: C=C(C)C([O])CB(O)O + C[C]=O; 100.4
C-C: C=[C]C + CC(=O)O[CH]CB(O)O; 98.9
C-H: [CH2]C(=O)OC(CB(O)O)C(=C)C + [H]; 98.7
C-H: C=C(C)C([CH]B(O)O)OC(C)=O + [H]; 97.1
C-C: C=C(C)C(CB(O)O)O[C]=O + [CH3]; 96.1
C-H: C=C(C)[C](CB(O)O)OC(C)=O + [H]; 83.8
C-O: C=C(C)[CH]CB(O)O + CC([O])=O; 77.4
C-C: C=C(C)[CH]OC(C)=O + [CH2]B(O)O; 74.2

### O=[N+]([O-])C1CCCC1Cl

C-H: O=[N+]([O-])C1C[CH]CC1Cl + [H]; 98.6
C-H: O=[N+]([O-])C1CC[CH]C1Cl + [H]; 97.5
C-H: O=[N+]([O-])C1[CH]CCC1Cl + [H]; 96.9
C-H: O=[N+]([O-])C1CCC[C]1Cl + [H]; 94.1
C-H: O=[N+]([O-])[C]1CCCC1Cl + [H]; 92.9
C-Cl: O=[N+]([O-])C1[CH]CCC1 + [Cl]; 80.8
C-N: O=[N+][O-] + ClC1[CH]CCC1; 56.9